Electron affinities of radicals (calculated, isolated molecules, 298.15 K, ±0.02 eV)

radical: anion, electron affinity (eV)
- COC[CH]C(=O)C=C(O)c1ccc(C)cc1: COC[CH-]C(=O)C=C(O)c1ccc(C)cc1, 2.532
- COCCC(=O)C=C([O])c1ccc(C)cc1: COCCC(=O)C=C([O-])c1ccc(C)cc1, 3.041
- [C]#CC1CC(Cc2ccccc2)CCC1C#N: [C-]#CC1CC(Cc2ccccc2)CCC1C#N, 3.484
- C#CC1CC(Cc2ccccc2)CC[C]1C#N: C#CC1CC(Cc2ccccc2)CC[C-]1C#N, 1.595
- C=C[CH]C(=O)C=C(O)c1ccc(F)cc1: C=C[CH-]C(=O)C=C(O)c1ccc(F)cc1, 2.415
- C=CCC(=O)C=C([O])c1ccc(F)cc1: C=CCC(=O)C=C([O-])c1ccc(F)cc1, 3.215
- [NH]C(=O)CC(=O)CC(=O)OO: [NH-]C(=O)CC(=O)CC(=O)OO, 3.703
- NC(=O)[CH]C(=O)CC(=O)OO: NC(=O)[CH-]C(=O)CC(=O)OO, 3.318
- NC(=O)CC(=O)[CH]C(=O)OO: NC(=O)CC(=O)[CH-]C(=O)OO, 3.689
- NC(=O)CC(=O)CC(=O)O[O]: NC(=O)CC(=O)CC(=O)O[O-], 2.941
- COC[C](Nc1ccc([N+](=O)[O-])cc1)C(=O)O: COC[C-](Nc1ccc([N+](=O)[O-])cc1)C(=O)O, 2.235
- COCC([N]c1ccc([N+](=O)[O-])cc1)C(=O)O: COCC([N-]c1ccc([N+](=O)[O-])cc1)C(=O)O, 3.333
- CCC[N]C(=O)C(N)C1CC1: CCC[N-]C(=O)C(N)C1CC1, 2.926
- CCCNC(=O)[C](N)C1CC1: CCCNC(=O)[C-](N)C1CC1, 0.821
- CCCNC(=O)C([NH])C1CC1: CCCNC(=O)C([NH-])C1CC1, 1.555
- CC(C)CC(=O)OP([O])(=O)O: CC(C)CC(=O)OP(=O)([O-])O, 4.744